Enthalpies of homolysis, calculated (isolated molecules, 298.15 K, some bonds left out, ±1.9 kJ/mol)

CSc1conc1C

{"bond": "C-S", "radicals_formed": "methyl radical, [CH3] + Cc1nocc1[S]", "enthalpy_of_homolysis_kj_per_mol": 272}
{"bond": "C-C", "radicals_formed": "CSc1[c]noc1 + methyl radical, [CH3]", "enthalpy_of_homolysis_kj_per_mol": 466}
{"bond": "C-H", "radicals_formed": "[CH2]Sc1conc1C + hydrogen atom, [H]", "enthalpy_of_homolysis_kj_per_mol": 396}
{"bond": "C-H", "radicals_formed": "CSc1[c]onc1C + hydrogen atom, [H]", "enthalpy_of_homolysis_kj_per_mol": 496}
{"bond": "C-H", "radicals_formed": "[CH2]c1nocc1SC + hydrogen atom, [H]", "enthalpy_of_homolysis_kj_per_mol": 390}

CSc1conn1

{"bond": "C-S", "radicals_formed": "C[S] + [c]1conn1", "enthalpy_of_homolysis_kj_per_mol": 395}
{"bond": "C-H", "radicals_formed": "[CH2]Sc1conn1 + hydrogen atom, [H]", "enthalpy_of_homolysis_kj_per_mol": 402}

CSc1nccnn1

{"bond": "C-S", "radicals_formed": "methyl radical, [CH3] + [S]c1nccnn1", "enthalpy_of_homolysis_kj_per_mol": 328}
{"bond": "C-S", "radicals_formed": "C[S] + [c]1nccnn1", "enthalpy_of_homolysis_kj_per_mol": 367}
{"bond": "C-H", "radicals_formed": "[CH2]Sc1nccnn1 + hydrogen atom, [H]", "enthalpy_of_homolysis_kj_per_mol": 400}
{"bond": "C-H", "radicals_formed": "CSc1n[c]cnn1 + hydrogen atom, [H]", "enthalpy_of_homolysis_kj_per_mol": 439}
{"bond": "C-H", "radicals_formed": "CSc1nc[c]nn1 + hydrogen atom, [H]", "enthalpy_of_homolysis_kj_per_mol": 459}

CSc1ncns1

{"bond": "C-S", "radicals_formed": "methyl radical, [CH3] + [S]c1ncns1", "enthalpy_of_homolysis_kj_per_mol": 303}
{"bond": "C-S", "radicals_formed": "C[S] + [c]1ncns1", "enthalpy_of_homolysis_kj_per_mol": 373}
{"bond": "C-H", "radicals_formed": "[CH2]Sc1ncns1 + hydrogen atom, [H]", "enthalpy_of_homolysis_kj_per_mol": 402}
{"bond": "C-H", "radicals_formed": "CSc1n[c]ns1 + hydrogen atom, [H]", "enthalpy_of_homolysis_kj_per_mol": 473}

CSc1ncon1

{"bond": "C-S", "radicals_formed": "methyl radical, [CH3] + [S]c1ncon1", "enthalpy_of_homolysis_kj_per_mol": 314}
{"bond": "C-S", "radicals_formed": "C[S] + [c]1ncon1", "enthalpy_of_homolysis_kj_per_mol": 394}
{"bond": "C-H", "radicals_formed": "[CH2]Sc1ncon1 + hydrogen atom, [H]", "enthalpy_of_homolysis_kj_per_mol": 403}
{"bond": "C-H", "radicals_formed": "CSc1n[c]on1 + hydrogen atom, [H]", "enthalpy_of_homolysis_kj_per_mol": 497}

CSc1ncsc1C

{"bond": "C-S", "radicals_formed": "C[S] + Cc1[c]ncs1", "enthalpy_of_homolysis_kj_per_mol": 371}
{"bond": "C-C", "radicals_formed": "CSc1[c]scn1 + methyl radical, [CH3]", "enthalpy_of_homolysis_kj_per_mol": 464}
{"bond": "C-H", "radicals_formed": "[CH2]Sc1ncsc1C + hydrogen atom, [H]", "enthalpy_of_homolysis_kj_per_mol": 396}
{"bond": "C-H", "radicals_formed": "CSc1n[c]sc1C + hydrogen atom, [H]", "enthalpy_of_homolysis_kj_per_mol": 463}
{"bond": "C-H", "radicals_formed": "[CH2]c1scnc1SC + hydrogen atom, [H]", "enthalpy_of_homolysis_kj_per_mol": 359}